Electron affinities of radicals, computed (isolated molecules, 298.15 K, from a machine-learned potential, ±0.5 kcal/mol)

radical: anion | electron affinity (kcal/mol)
- [CH2]C(=O)CC(C)C(N)=O: [CH2-]C(=O)CC(C)C(N)=O | 58.3
- CC(=O)[CH]C(C)C(N)=O: CC(=O)[CH-]C(C)C(N)=O | 55.1
- C[C](CC(C)=O)C(N)=O: CC(=O)C[C-](C)C(N)=O | 39.5
- CC(=O)CC(C)C([NH])=O: CC(=O)CC(C)C([NH-])=O | 70.3
- CC(C)(C)C1=CC(Cc2ccccc2)=N[N]1: CC(C)(C)c1cc(Cc2ccccc2)n[n-]1 | 66.5